Conformers, calculated (gas phase, atoms numbered as in the SMILES, hydrogens last, from a machine-learned potential, ±0.1 kcal/mol)

**COC/C=C\c1cccc(C(C)C)c1**

conformer  shape                                                                        ΔE (kcal/mol)
1          C1-O2-C3-C4 -176°; O2-C3-C4-C5 -98°; C4-C5-C6-C7 -141°; C9-C10-C11-C12 130°  0.00
2          C1-O2-C3-C4 72°; O2-C3-C4-C5 -139°; C4-C5-C6-C7 142°; C9-C10-C11-C12 -125°   0.63
3          C1-O2-C3-C4 180°; O2-C3-C4-C5 96°; C4-C5-C6-C7 -38°; C9-C10-C11-C12 -61°     0.65
4          C1-O2-C3-C4 180°; O2-C3-C4-C5 96°; C4-C5-C6-C7 -38°; C9-C10-C11-C12 115°     0.68
5          C1-O2-C3-C4 -180°; O2-C3-C4-C5 149°; C4-C5-C6-C7 34°; C9-C10-C11-C12 121°    0.83

**COC/C=C/c1cccc(C(F)(F)F)c1**

conformer  shape                                                                       ΔE (kcal/mol)
1          C1-O2-C3-C4 179°; O2-C3-C4-C5 0°; C4-C5-C6-C7 169°; C9-C10-C11-F12 84°      0.00
2          C1-O2-C3-C4 178°; O2-C3-C4-C5 -2°; C4-C5-C6-C7 -14°; C9-C10-C11-F12 -34°    0.17
3          C1-O2-C3-C4 -71°; O2-C3-C4-C5 123°; C4-C5-C6-C7 -13°; C9-C10-C11-F12 89°    0.24
4          C1-O2-C3-C4 -69°; O2-C3-C4-C5 124°; C4-C5-C6-C7 -16°; C9-C10-C11-F12 145°   0.26
5          C1-O2-C3-C4 176°; O2-C3-C4-C5 128°; C4-C5-C6-C7 -12°; C9-C10-C11-F12 -154°  0.54

**COC/C=C\c1cccc(C2CC2)c1**

conformer  shape                                                                       ΔE (kcal/mol)
1          C1-O2-C3-C4 71°; O2-C3-C4-C5 -139°; C4-C5-C6-C7 142°; C9-C10-C11-C12 -37°   0.00
2          C1-O2-C3-C4 180°; O2-C3-C4-C5 -95°; C4-C5-C6-C7 -145°; C9-C10-C11-C12 120°  0.43
3          C1-O2-C3-C4 -179°; O2-C3-C4-C5 95°; C4-C5-C6-C7 145°; C9-C10-C11-C12 118°   0.58
4          C1-O2-C3-C4 -72°; O2-C3-C4-C5 140°; C4-C5-C6-C7 -144°; C9-C10-C11-C12 133°  0.84
5          C1-O2-C3-C4 -71°; O2-C3-C4-C5 140°; C4-C5-C6-C7 38°; C9-C10-C11-C12 131°    1.02

**COC/C=C/c1cccc(Cc2ccccc2)c1**

conformer  shape                                                                                            ΔE (kcal/mol)
1          C1-O2-C3-C4 -70°; O2-C3-C4-C5 120°; C4-C5-C6-C7 4°; C9-C10-C11-C12 130°; C10-C11-C12-C13 -59°    0.00
2          C1-O2-C3-C4 -69°; O2-C3-C4-C5 122°; C4-C5-C6-C7 169°; C9-C10-C11-C12 114°; C10-C11-C12-C13 122°  0.11
3          C1-O2-C3-C4 -69°; O2-C3-C4-C5 124°; C4-C5-C6-C7 -13°; C9-C10-C11-C12 -58°; C10-C11-C12-C13 123°  0.16
4          C1-O2-C3-C4 177°; O2-C3-C4-C5 124°; C4-C5-C6-C7 165°; C9-C10-C11-C12 57°; C10-C11-C12-C13 -126°  0.49
5          C1-O2-C3-C4 177°; O2-C3-C4-C5 130°; C4-C5-C6-C7 16°; C9-C10-C11-C12 -122°; C10-C11-C12-C13 56°   0.56

**COC/C=C/c1cccc(N(C)C)c1**

conformer  shape                                                                      ΔE (kcal/mol)
1          C1-O2-C3-C4 -69°; O2-C3-C4-C5 123°; C4-C5-C6-C7 166°; C9-C10-N11-C12 19°   0.00
2          C1-O2-C3-C4 70°; O2-C3-C4-C5 -122°; C4-C5-C6-C7 179°; C9-C10-N11-C12 -18°  0.01
3          C1-O2-C3-C4 -70°; O2-C3-C4-C5 122°; C4-C5-C6-C7 3°; C9-C10-N11-C12 17°     0.06
4          C1-O2-C3-C4 69°; O2-C3-C4-C5 -122°; C4-C5-C6-C7 11°; C9-C10-N11-C12 -19°   0.07
5          C1-O2-C3-C4 -177°; O2-C3-C4-C5 3°; C4-C5-C6-C7 13°; C9-C10-N11-C12 161°    0.44

**COC/C=C\c1cccc(N(C)C)c1**

conformer  shape                                                                        ΔE (kcal/mol)
1          C1-O2-C3-C4 179°; O2-C3-C4-C5 96°; C4-C5-C6-C7 142°; C9-C10-N11-C12 160°     0.00
2          C1-O2-C3-C4 174°; O2-C3-C4-C5 95°; C4-C5-C6-C7 143°; C9-C10-N11-C12 -161°    0.06
3          C1-O2-C3-C4 -179°; O2-C3-C4-C5 -148°; C4-C5-C6-C7 -34°; C9-C10-N11-C12 -18°  0.87
4          C1-O2-C3-C4 -180°; O2-C3-C4-C5 -98°; C4-C5-C6-C7 40°; C9-C10-N11-C12 -164°   0.91
5          C1-O2-C3-C4 -71°; O2-C3-C4-C5 138°; C4-C5-C6-C7 40°; C9-C10-N11-C12 -18°     0.97